Bond dissociation enthalpies, calculated (isolated molecules, 298.15 K, some bonds left out, machine-learned potential, ±0.5 kcal/mol):

**C=Cc1cc(C(N)=O)n[nH]1**

bond  radicals formed                                bond dissociation enthalpy (kcal/mol)
C-C   vinyl radical, [CH]=C + NC(=O)c1c[c][nH]n1     124.2
C-H   C=Cc1[c]c(C(N)=O)n[nH]1 + hydrogen atom, [H]   122.3
C-H   [CH]=Cc1cc(C(N)=O)n[nH]1 + hydrogen atom, [H]  110.9
C-C   C=Cc1c[c]n[nH]1 + N[C]=O                       108.7
C-H   C=[C]c1cc(C(N)=O)n[nH]1 + hydrogen atom, [H]   105.2
C-N   C=Cc1cc([C]=O)n[nH]1 + amino radical, [NH2]    102.3
N-H   C=CC1=CC(C(N)=O)=N[N]1 + hydrogen atom, [H]    100.5

**CC(=O)NC(N)(O)CC#N**

bond  radicals formed                              bond dissociation enthalpy (kcal/mol)
C-C   [CH2]C(N)(O)NC(C)=O + [C]#N                  122.6
O-H   CC(=O)NC(N)([O])CC#N + hydrogen atom, [H]    111.0
N-H   CC(=O)NC([NH])(O)CC#N + hydrogen atom, [H]   105.4
C-N   acetyl radical, C[C]=O + N#CCC([NH])(N)O     100.9
C-O   CC(=O)N[C](N)CC#N + hydroxyl radical, [OH]   99.2
C-N   CC([NH])=O + N#CC[C](N)O                     99.0
C-H   [CH2]C(=O)NC(N)(O)CC#N + hydrogen atom, [H]  98.6
C-H   CC(=O)NC(N)(O)[CH]C#N + hydrogen atom, [H]   96.0
C-C   methyl radical, [CH3] + N#CCC(N)(O)N[C]=O    91.4
C-N   CC(=O)N[C](O)CC#N + amino radical, [NH2]     87.6
C-C   CC(=O)N[C](N)O + [CH2]C#N                    78.3

**O=C(O)c1cnc(F)nc1**

bond  radicals formed                            bond dissociation enthalpy (kcal/mol)
C-F   O=C(O)c1cn[c]nc1 + fluorine atom, [F]      129.8
O-H   [O]C(=O)c1cnc(F)nc1 + hydrogen atom, [H]   111.7
C-O   O=[C]c1cnc(F)nc1 + hydroxyl radical, [OH]  110.5
C-H   O=C(O)c1[c]nc(F)nc1 + hydrogen atom, [H]   110.1
C-C   O=[C]O + Fc1nc[c]cn1                       108.3

**C=CCCc1cccc(C#N)c1**

bond  radicals formed                               bond dissociation enthalpy (kcal/mol)
C-C   C=CCCc1c[c]ccc1 + [C]#N                       134.0
C-H   C=CCCc1cc[c]c(C#N)c1 + hydrogen atom, [H]     114.7
C-H   C=CCCc1[c]c(C#N)ccc1 + hydrogen atom, [H]     114.3
C-H   C=CCCc1c[c]cc(C#N)c1 + hydrogen atom, [H]     113.2
C-H   C=CCCc1[c]ccc(C#N)c1 + hydrogen atom, [H]     112.9
C-H   [CH]=CCCc1cccc(C#N)c1 + hydrogen atom, [H]    111.0
C-H   C=[C]CCc1cccc(C#N)c1 + hydrogen atom, [H]     107.9
C-C   [CH2]CC=C + N#Cc1c[c]ccc1                     104.1
C-C   vinyl radical, [CH]=C + [CH2]Cc1cccc(C#N)c1   100.9
C-H   C=CC[CH]c1cccc(C#N)c1 + hydrogen atom, [H]    88.4
C-H   C=C[CH]Cc1cccc(C#N)c1 + hydrogen atom, [H]    86.0
C-C   allyl radical, [CH2]C=C + [CH2]c1cccc(C#N)c1  63.4

**Nc1cc[nH]c1NO**

bond  radicals formed                           bond dissociation enthalpy (kcal/mol)
C-H   Nc1[c]c[nH]c1NO + hydrogen atom, [H]      119.3
C-H   Nc1c[c][nH]c1NO + hydrogen atom, [H]      119.1
C-N   amino radical, [NH2] + ONc1[c]cc[nH]1     107.7
C-N   Nc1[c][nH]cc1 + [NH]O                     85.4
N-H   [NH]c1cc[nH]c1NO + hydrogen atom, [H]     82.6
N-H   NC1=C(NO)[N]C=C1 + hydrogen atom, [H]     78.2
O-H   Nc1cc[nH]c1N[O] + hydrogen atom, [H]      70.5
N-H   Nc1cc[nH]c1[N]O + hydrogen atom, [H]      65.1
N-O   [NH]c1[nH]ccc1N + hydroxyl radical, [OH]  34.8

**C=Cc1cscc1OC(C)=O**

bond  radicals formed                             bond dissociation enthalpy (kcal/mol)
C-C   vinyl radical, [CH]=C + CC(=O)Oc1[c]csc1    119.4
C-H   C=Cc1[c]scc1OC(C)=O + hydrogen atom, [H]    117.7
C-H   C=Cc1cs[c]c1OC(C)=O + hydrogen atom, [H]    117.4
C-H   [CH]=Cc1cscc1OC(C)=O + hydrogen atom, [H]   111.2
C-H   C=[C]c1cscc1OC(C)=O + hydrogen atom, [H]    103.8
C-O   C=Cc1[c]csc1 + CC([O])=O                    99.7
C-H   [CH2]C(=O)Oc1cscc1C=C + hydrogen atom, [H]  98.1
C-C   C=Cc1cscc1O[C]=O + methyl radical, [CH3]    94.1
C-O   C=Cc1cscc1[O] + acetyl radical, C[C]=O      70.5

**C#CCOC=C**

bond  radicals formed                   bond dissociation enthalpy (kcal/mol)
C-H   [C]#CCOC=C + hydrogen atom, [H]   133.3
C-C   [C]#C + [CH2]OC=C                 120.2
C-H   [CH]=COCC#C + hydrogen atom, [H]  112.8
C-H   C#CCO[C]=C + hydrogen atom, [H]   110.3
C-O   C#CC[O] + vinyl radical, [CH]=C   101.0
C-H   C#C[CH]OC=C + hydrogen atom, [H]  87.0
C-O   C#C[CH2] + C=C[O]                 51.1

**CC(=O)Nc1ccc(Cc2ccccc2)nn1**

bond  radicals formed                                      bond dissociation enthalpy (kcal/mol)
C-H   CC(=O)Nc1ccc(Cc2cc[c]cc2)nn1 + hydrogen atom, [H]    112.9
C-H   CC(=O)Nc1[c]cc(Cc2ccccc2)nn1 + hydrogen atom, [H]    112.7
C-H   CC(=O)Nc1ccc(Cc2c[c]ccc2)nn1 + hydrogen atom, [H]    112.6
C-H   CC(=O)Nc1ccc(Cc2[c]cccc2)nn1 + hydrogen atom, [H]    112.5
C-H   CC(=O)Nc1c[c]c(Cc2ccccc2)nn1 + hydrogen atom, [H]    111.9
C-N   CC([NH])=O + [c]1ccc(Cc2ccccc2)nn1                   111.9
N-H   CC(=O)[N]c1ccc(Cc2ccccc2)nn1 + hydrogen atom, [H]    105.8
C-H   [CH2]C(=O)Nc1ccc(Cc2ccccc2)nn1 + hydrogen atom, [H]  98.0
C-C   [CH2]c1ccc(NC(C)=O)nn1 + phenyl radical, [c]1ccccc1  92.5
C-C   CC(=O)Nc1cc[c]nn1 + benzyl radical, [CH2]c1ccccc1    90.3
C-C   methyl radical, [CH3] + O=[C]Nc1ccc(Cc2ccccc2)nn1    89.2
C-H   CC(=O)Nc1ccc([CH]c2ccccc2)nn1 + hydrogen atom, [H]   88.8
C-N   acetyl radical, C[C]=O + [NH]c1ccc(Cc2ccccc2)nn1     88.0